Effects of one substituent (calculated, gas phase, 298.15 K, machine-learned potential, ±2 kJ/mol)

**Bond dissociation enthalpy**

substituent	molecule	product	bond dissociation enthalpy (kJ/mol)
ethynyl	C#CCC(=O)c1cccc(C(N)=O)c1	C#C[CH2] + NC(=O)c1cccc([C]=O)c1	301
phenyl	NC(=O)c1cccc(C(=O)Cc2ccccc2)c1	NC(=O)c1cccc([C]=O)c1 + [CH2]c1ccccc1	306
dimethylamino	CN(C)CC(=O)c1cccc(C(N)=O)c1	[CH2]N(C)C + NC(=O)c1cccc([C]=O)c1	316
formyl	NC(=O)c1cccc(C(=O)CC=O)c1	NC(=O)c1cccc([C]=O)c1 + [CH2]C=O	322
mercapto	NC(=O)c1cccc(C(=O)CS)c1	NC(=O)c1cccc([C]=O)c1 + [CH2]S	324
methoxycarbonyl	COC(=O)CC(=O)c1cccc(C(N)=O)c1	[CH2]C(=O)OC + NC(=O)c1cccc([C]=O)c1	336
fluoro	NC(=O)c1cccc(C(=O)CF)c1	NC(=O)c1cccc([C]=O)c1 + [CH2]F	343
acetoxy	CC(=O)OCC(=O)c1cccc(C(N)=O)c1	[CH2]OC(C)=O + NC(=O)c1cccc([C]=O)c1	346
hydroxy	NC(=O)c1cccc(C(=O)CO)c1	NC(=O)c1cccc([C]=O)c1 + [CH2]O	348
carbamoyl	NC(=O)CC(=O)c1cccc(C(N)=O)c1	[CH2]C(N)=O + NC(=O)c1cccc([C]=O)c1	349
isopropyl	CC(C)CC(=O)c1cccc(C(N)=O)c1	[CH2]C(C)C + NC(=O)c1cccc([C]=O)c1	356
methylsulfonyl	CS(=O)(=O)CC(=O)c1cccc(C(N)=O)c1	[CH2]S(C)(=O)=O + NC(=O)c1cccc([C]=O)c1	365

substituent	molecule	product	bond dissociation enthalpy (kJ/mol)
methylsulfonyl	CS(=O)(=O)CC(O)c1ccc(F)cc1	CS(=O)(=O)C[C](O)c1ccc(F)cc1 + [H]	341
trimethylsilyl	C[Si](C)(C)CC(O)c1ccc(F)cc1	C[Si](C)(C)C[C](O)c1ccc(F)cc1 + [H]	343
carbamoyl	NC(=O)CC(O)c1ccc(F)cc1	NC(=O)C[C](O)c1ccc(F)cc1 + [H]	349
acetyl	CC(=O)CC(O)c1ccc(F)cc1	CC(=O)C[C](O)c1ccc(F)cc1 + [H]	350
H	CC(O)c1ccc(F)cc1	C[C](O)c1ccc(F)cc1 + [H]	352
phenyl	OC(Cc1ccccc1)c1ccc(F)cc1	O[C](Cc1ccccc1)c1ccc(F)cc1 + [H]	359

**Proton affinity**

substituent	molecule	product	proton affinity (kJ/mol)
mercapto	SC1CN(Cl)CCO1	SC1C[NH+](Cl)CCO1	862
amino	NC1CN(Cl)CCO1	NC1C[NH+](Cl)CCO1	873
vinyl	C=CC1CN(Cl)CCO1	C=CC1C[NH+](Cl)CCO1	874
carbamoyl	NC(=O)C1CN(Cl)CCO1	NC(=O)C1C[NH+](Cl)CCO1	879
ethyl	CCC1CN(Cl)CCO1	CCC1C[NH+](Cl)CCO1	880
acetoxy	CC(=O)OC1CN(Cl)CCO1	CC(=O)OC1C[NH+](Cl)CCO1	880
isopropyl	CC(C)C1CN(Cl)CCO1	CC(C)C1C[NH+](Cl)CCO1	883
carboxy	O=C(O)C1CN(Cl)CCO1	O=C(O)C1C[NH+](Cl)CCO1	885
tert-butyl	CC(C)(C)C1CN(Cl)CCO1	CC(C)(C)C1C[NH+](Cl)CCO1	885
benzyl	ClN1CCOC(Cc2ccccc2)C1	Cl[NH+]1CCOC(Cc2ccccc2)C1	892
acetyl	CC(=O)C1CN(Cl)CCO1	CC(=O)C1C[NH+](Cl)CCO1	895
acetamido	CC(=O)NC1CN(Cl)CCO1	CC(=O)NC1C[NH+](Cl)CCO1	937